Deprotonation enthalpies (calculated, gas phase, 298.15 K, from a machine-learned potential, ±0.02 eV):

C#CCNC(=O)NCC(C)C

ion formed	atom	deprotonation enthalpy (eV)
C#CC[N-]C(=O)NCC(C)C	N	15.360
C#CCNC(=O)[N-]CC(C)C	N	15.423
[C-]#CCNC(=O)NCC(C)C	C	15.759

C#CCNC(=O)NCC(F)(F)F

ion formed	atom	deprotonation enthalpy (eV)
C#CCNC(=O)[N-]CC(F)(F)F	N	14.960
C#CC[N-]C(=O)NCC(F)(F)F	N	15.074
[C-]#CCNC(=O)NCC(F)(F)F	C	15.602

C#CCNC(=O)NCC1CC1

ion formed	atom	deprotonation enthalpy (eV)
C#CC[N-]C(=O)NCC1CC1	N	15.360
C#CCNC(=O)[N-]CC1CC1	N	15.397
[C-]#CCNC(=O)NCC1CC1	C	15.803

C#CCNC(=O)NCC=O

ion formed	atom	deprotonation enthalpy (eV)
C#CCNC(=O)N[CH-]C=O	C	14.899
C#CCNC(=O)[N-]CC=O	N	15.109
C#CC[N-]C(=O)NCC=O	N	15.109
[C-]#CCNC(=O)NCC=O	C	15.656

C#CCNC(=O)NCCN

ion formed	atom	deprotonation enthalpy (eV)
C#CC[N-]C(=O)NCCN	N	15.326
C#CCNC(=O)[N-]CCN	N	15.354
[C-]#CCNC(=O)NCCN	C	15.697

C#CCNC(=O)NCN

ion formed	atom	deprotonation enthalpy (eV)
C#CC[N-]C(=O)NCN	N	15.244
C#CCNC(=O)[N-]CN	N	15.348
[C-]#CCNC(=O)NCN	C	15.706

C#CCNC(=O)NCN(C)C

ion formed	atom	deprotonation enthalpy (eV)
C#CC[N-]C(=O)NCN(C)C	N	15.396
C#CCNC(=O)[N-]CN(C)C	N	15.464
[C-]#CCNC(=O)NCN(C)C	C	15.954

C#CCNC(=O)NCS

ion formed	atom	deprotonation enthalpy (eV)
C#CCNC(=O)NC[S-]	S	14.636
C#CC[N-]C(=O)NCS	N	15.101
C#CCNC(=O)[N-]CS	N	15.123
[C-]#CCNC(=O)NCS	C	15.933

C#CCNC(=O)NCS(C)(=O)=O

ion formed	atom	deprotonation enthalpy (eV)
C#CCNC(=O)[N-]CS(C)(=O)=O	N	14.723
C#CC[N-]C(=O)NCS(C)(=O)=O	N	14.758
C#CCNC(=O)N[CH-]S(C)(=O)=O	C	15.291
C#CCNC(=O)NCS([CH2-])(=O)=O	C	15.360
[C-]#CCNC(=O)NCS(C)(=O)=O	C	15.539

C#CCNC(=O)NC[N+](=O)[O-]

ion formed	atom	deprotonation enthalpy (eV)
C#CCNC(=O)[N-]C[N+](=O)[O-]	N	14.797
C#CCNC(=O)N[CH-][N+](=O)[O-]	C	14.806
C#CC[N-]C(=O)NC[N+](=O)[O-]	N	14.862
[C-]#CCNC(=O)NC[N+](=O)[O-]	C	15.503

C=CCNC(=O)NC

ion formed	atom	deprotonation enthalpy (eV)
C=CC[N-]C(=O)NC	N	15.579
C=CCNC(=O)[N-]C	N	15.610

C=CCNC(=O)NCC(=O)O

ion formed	atom	deprotonation enthalpy (eV)
C=CCNC(=O)NCC(=O)[O-]	O	14.428
C=CC[N-]C(=O)NCC(=O)O	N	14.646
C=CCNC(=O)[N-]CC(=O)O	N	14.679
C=CCNC(=O)N[CH-]C(=O)O	C	15.333